Calculated geometry and vibrations (gas phase, Å, at the energy minimum):

**CO/C=C\C=N\C(N)=O, C5H8N2O2**

17
C5H8N2O2
H 0.328 -3.965 -2.922
C -0.131 -0.427 -0.553
H -0.963 2.601 0.843
C 0.290 -2.379 -1.643
N -0.097 -3.078 -2.733
H 0.582 -0.792 0.185
N -0.415 -1.133 -1.587
H -1.444 1.220 -1.091
O 1.116 -2.772 -0.844
C -0.490 1.633 0.719
C 0.551 2.236 2.711
H -0.764 -2.678 -3.362
H 1.207 1.787 3.448
H -0.397 2.501 3.180
O 0.353 1.259 1.698
C -0.747 0.860 -0.350
H 1.021 3.128 2.298

Harmonic vibrations (cm^-1): 30, 40, 83, 147, 163, 180, 184, 223, 326, 418, 464, 488, 621, 662, 718, 776, 811, 938, 955, 975, 1051, 1105, 1146, 1184, 1185, 1222, 1296, 1344, 1365, 1446, 1493, 1508, 1512, 1606, 1653, 1691, 1777, 3033, 3107, 3110, 3155, 3170, 3222, 3628, 3774
Zero-point energy: 84.3 kcal/mol
Entropy at 298.15 K (vibrations below 60 cm^-1 counted as 60): 420.3 J/(mol K)
Rotational constants (GHz): 5.209, 0.619, 0.556

**C=C(/C=C\c1ccncc1)CC, C11H13N**

25
C11H13N
H 1.667 1.414 -1.652
H -2.245 -0.945 -2.643
H -0.181 -2.215 -1.952
H 0.550 -1.112 0.767
C -1.984 0.615 0.137
H -0.997 -2.696 -0.466
H 1.287 -1.142 3.126
H -0.289 0.653 -2.664
C -0.228 0.567 -1.583
C 0.916 0.969 -1.009
H -1.605 -3.253 -2.024
N 2.090 0.750 3.114
H -2.891 0.225 0.580
H -3.019 -1.382 -1.129
H -1.542 1.494 0.586
C -2.054 -1.175 -1.591
C -1.156 -2.408 -1.505
C 1.288 0.882 0.414
C -1.438 0.031 -0.934
C 1.048 -0.252 1.190
H 2.841 2.644 2.854
C 2.327 1.827 2.364
H 2.191 2.838 0.477
C 1.463 -0.267 2.514
C 1.961 1.936 1.028

Harmonic vibrations (cm^-1): 32, 39, 79, 106, 150, 200, 229, 263, 315, 385, 389, 435, 479, 520, 622, 666, 683, 735, 754, 772, 786, 804, 836, 884, 892, 928, 960, 981, 995, 1002, 1008, 1029, 1082, 1090, 1100, 1106, 1203, 1234, 1242, 1262, 1279, 1304, 1356, 1359, 1412, 1436, 1445, 1458, 1490, 1505, 1514, 1530, 1595, 1643, 1683, 1686, 3026, 3037, 3084, 3114, 3120, 3129, 3144, 3158, 3170, 3173, 3192, 3210, 3236
Zero-point energy: 132.6 kcal/mol
Entropy at 298.15 K (vibrations below 60 cm^-1 counted as 60): 443.6 J/(mol K)
Rotational constants (GHz): 1.937, 0.539, 0.496

**COC(=O)[C@@H]1CCC(=O)[C@H](C(=O)O)C1, C9H12O5**

26
C9H12O5
C 2.670 -1.295 -0.947
H -4.387 0.631 -1.231
H 0.669 -0.522 2.704
H 0.702 0.648 -1.128
H 1.291 -1.812 0.563
H 3.919 -0.210 -0.044
H -1.060 -0.924 0.795
O 3.895 -0.791 -0.833
O 2.368 -2.050 -1.830
O 3.173 0.506 1.312
H -1.059 1.163 2.161
C -0.728 0.022 0.358
C -0.257 0.971 1.451
H -3.294 0.863 -2.605
H 1.358 1.094 2.916
O -2.556 -0.337 -1.079
C 2.049 0.047 1.211
C 0.403 -0.279 -0.630
C -3.651 0.149 -1.868
H 0.080 -0.980 -1.395
H -0.000 1.930 1.000
O -2.197 1.777 -0.412
C -1.899 0.610 -0.396
H -4.071 -0.726 -2.350
C 0.958 0.396 2.185
C 1.623 -0.882 0.091

Harmonic vibrations (cm^-1): 22, 35, 81, 85, 118, 149, 154, 180, 250, 270, 304, 316, 339, 373, 406, 451, 486, 576, 646, 683, 710, 742, 786, 797, 856, 869, 878, 919, 932, 1002, 1014, 1042, 1075, 1094, 1111, 1142, 1174, 1186, 1211, 1226, 1258, 1266, 1280, 1288, 1311, 1342, 1360, 1371, 1394, 1415, 1471, 1479, 1481, 1497, 1498, 1508, 1513, 1748, 1794, 1831, 3027, 3034, 3039, 3047, 3063, 3068, 3112, 3128, 3132, 3151, 3185, 3448
Zero-point energy: 131.8 kcal/mol
Entropy at 298.15 K (vibrations below 60 cm^-1 counted as 60): 484.5 J/(mol K)
Rotational constants (GHz): 1.159, 0.413, 0.326

**C[C@@](CCN)(CNO)[C@@H]1NCC[C@@H]1C(=O)O, C10H21N3O3**

37
C10H21N3O3
H -3.609 -1.217 0.321
N -3.618 -0.294 -0.095
H 3.604 -1.634 0.530
O 0.601 3.012 -1.067
H 1.245 1.137 1.071
H -1.291 3.208 -1.324
H 3.509 -0.260 -1.409
H -1.173 -1.549 -0.369
H 1.168 2.234 -1.236
H -0.606 -0.451 -1.616
C 0.921 0.312 0.423
C -1.216 -0.513 -0.714
H -0.976 -1.046 1.971
H 3.550 -0.196 1.540
H -2.191 0.228 1.853
C -1.056 1.863 0.160
C 3.067 -0.705 0.708
C -0.621 0.403 0.376
H 1.103 -3.314 -1.030
H -2.144 1.888 0.244
H -4.550 -0.155 -0.462
C 1.588 -0.945 1.058
H 3.560 1.141 -0.343
H 1.417 -0.982 2.130
O 1.474 -2.459 -0.777
O 0.432 -3.063 1.107
H -0.641 2.485 0.961
N -0.700 2.406 -1.145
H -2.682 0.772 -1.615
C 3.040 0.206 -0.546
N 1.630 0.497 -0.849
H 1.299 -0.199 -1.504
H -2.856 -0.930 -1.992
C -1.129 0.014 1.772
H -0.601 0.584 2.539
C 1.091 -2.253 0.509
C -2.639 -0.226 -1.180

Harmonic vibrations (cm^-1): 63, 64, 76, 90, 102, 117, 149, 157, 192, 214, 245, 250, 271, 278, 294, 309, 318, 350, 382, 405, 453, 476, 540, 565, 591, 625, 663, 726, 745, 776, 779, 817, 826, 856, 872, 894, 904, 919, 926, 960, 968, 992, 1012, 1029, 1042, 1051, 1059, 1090, 1092, 1101, 1123, 1144, 1165, 1203, 1214, 1232, 1245, 1258, 1277, 1294, 1323, 1325, 1334, 1347, 1351, 1365, 1377, 1381, 1402, 1405, 1417, 1431, 1445, 1473, 1479, 1486, 1498, 1507, 1520, 1531, 1537, 1591, 1659, 1807, 2982, 2996, 2999, 3028, 3033, 3061, 3076, 3077, 3083, 3096, 3106, 3114, 3128, 3135, 3144, 3475, 3493, 3520, 3540, 3580, 3764
Zero-point energy: 206.2 kcal/mol
Entropy at 298.15 K (vibrations below 60 cm^-1 counted as 60): 538.2 J/(mol K)
Rotational constants (GHz): 0.654, 0.478, 0.338

**C[C@@](CCN)(CNO)[C@@H]1NCC[C@H]1C(=O)O, C10H21N3O3**

37
C10H21N3O3
C -1.538 -1.097 0.285
H 1.581 -1.162 -2.590
N -2.162 -1.460 -0.982
O 2.589 1.467 0.601
H -0.739 -1.797 0.538
H 4.053 -0.209 0.993
H -1.899 2.337 0.066
C 1.808 -0.192 -2.154
O -1.135 -1.869 -1.903
H 0.948 -0.871 1.828
H 2.874 -0.007 -2.265
H -2.304 -1.203 1.057
H 0.802 0.738 -3.865
N -0.310 0.739 -2.069
C 0.311 -0.314 2.514
H -1.467 0.839 2.387
C 2.453 0.338 0.204
C 0.949 0.889 -2.798
C 1.345 -0.183 -0.669
H -2.673 -2.322 -0.841
H 0.436 1.718 -0.359
H -0.064 1.656 1.739
C 0.094 0.716 -0.648
H 1.118 -1.201 -0.367
H -2.648 1.077 -0.948
C -1.045 0.358 0.336
H -0.943 1.506 -2.250
N -0.511 -1.296 3.226
H 0.076 -1.986 3.676
H 1.401 1.875 -2.638
H -3.009 1.158 0.768
H -0.906 -1.002 -2.292
H 0.982 0.240 3.178
H -1.029 -0.835 3.963
C -2.219 1.293 0.028
O 3.354 -0.630 0.477
C -0.574 0.691 1.772

Harmonic vibrations (cm^-1): 49, 57, 67, 88, 105, 120, 139, 169, 190, 211, 238, 246, 253, 275, 292, 303, 335, 346, 376, 445, 468, 487, 529, 543, 581, 596, 635, 642, 755, 771, 780, 828, 831, 856, 875, 907, 922, 943, 956, 964, 968, 1010, 1012, 1026, 1034, 1054, 1090, 1091, 1108, 1117, 1130, 1141, 1161, 1191, 1198, 1222, 1227, 1247, 1283, 1293, 1305, 1316, 1334, 1343, 1361, 1366, 1383, 1390, 1400, 1409, 1426, 1433, 1441, 1449, 1467, 1482, 1498, 1502, 1522, 1524, 1525, 1587, 1659, 1807, 2986, 2989, 2994, 3018, 3025, 3028, 3071, 3078, 3078, 3097, 3099, 3103, 3122, 3130, 3134, 3480, 3495, 3521, 3544, 3581, 3766
Zero-point energy: 205.9 kcal/mol
Entropy at 298.15 K (vibrations below 60 cm^-1 counted as 60): 540.9 J/(mol K)
Rotational constants (GHz): 0.565, 0.534, 0.368

**C[C@@](CCN)(CNO)[C@H]1NCC[C@@H]1C(=O)O, C10H21N3O3**

37
C10H21N3O3
N 0.287 3.666 -0.795
H 1.282 1.861 -0.612
H 0.733 -1.531 2.452
C 0.536 2.430 -0.057
H 1.155 0.752 2.027
H 0.706 1.622 -3.599
H 1.966 -2.567 -0.993
C 0.138 0.369 2.167
O 1.922 -0.018 -2.637
H -2.450 -0.531 0.031
N 0.155 -0.861 2.951
C 0.911 -2.792 -0.841
H -0.418 1.111 2.743
H -1.165 -0.455 -1.742
O 0.920 -0.561 4.137
N 0.447 -2.065 0.339
H -1.249 1.500 -0.767
H 1.005 2.699 0.890
C 0.325 -0.677 -0.121
H -0.887 -2.735 -2.036
H 0.564 -2.356 -2.969
C -0.546 0.197 0.801
O 0.053 1.129 -3.082
C 0.081 -2.235 -2.001
C -0.126 -0.751 -1.624
H 0.799 -3.865 -0.702
H 1.341 -0.273 -0.117
H -0.219 3.452 -1.645
H -0.313 4.276 -0.254
H -0.478 -2.409 0.574
C 0.736 0.128 -2.483
H 0.318 -0.810 4.841
C -0.723 1.597 0.185
H -1.388 2.168 0.840
H -2.550 0.282 1.590
H -1.924 -1.348 1.518
C -1.944 -0.398 0.989

Harmonic vibrations (cm^-1): 44, 50, 71, 80, 107, 122, 147, 157, 158, 181, 218, 235, 246, 274, 289, 301, 315, 322, 330, 350, 355, 409, 438, 556, 590, 608, 624, 643, 664, 768, 778, 826, 835, 879, 892, 916, 926, 945, 947, 958, 970, 992, 1014, 1020, 1056, 1068, 1071, 1103, 1109, 1116, 1132, 1144, 1152, 1164, 1220, 1240, 1245, 1262, 1275, 1297, 1306, 1332, 1340, 1346, 1353, 1369, 1375, 1383, 1386, 1403, 1414, 1420, 1429, 1478, 1488, 1493, 1495, 1508, 1510, 1517, 1521, 1526, 1662, 1807, 3004, 3017, 3035, 3041, 3056, 3059, 3062, 3065, 3066, 3102, 3104, 3113, 3119, 3127, 3130, 3472, 3490, 3491, 3575, 3748, 3842
Zero-point energy: 205.5 kcal/mol
Entropy at 298.15 K (vibrations below 60 cm^-1 counted as 60): 553.4 J/(mol K)
Rotational constants (GHz): 0.623, 0.429, 0.306